## Electron affinities of radicals (computed, isolated molecules, 298.15 K, machine-learned potential, ±0.5 kcal/mol)

radical	anion	electron affinity (kcal/mol)
CCN(C)C(=O)[CH]O	CCN(C)C(=O)[CH-]O	25.0
C#CC[N]CC(C)C	C#CC[N-]CC(C)C	26.0
C=C[CH]C(=O)NC	C=C[CH-]C(=O)NC	36.4
CC(=O)CCC([NH])O	CC(=O)CCC([NH-])O	36.7
[CH2]C(=O)NCCF	[CH2-]C(=O)NCCF	38.7
[NH]C=C=CCCCO	[NH-]C=C=CCCCO	41.1
CC(=O)[CH]C(C)CF	CC(=O)[CH-]C(C)CF	46.3
[CH2]C(=O)CC(C)CF	[CH2-]C(=O)CC(C)CF	47.3
[CH2]C(=O)OOCC1CO1	[CH2-]C(=O)OOCC1CO1	49.9
CC(=O)CCC(N)[O]	CC(=O)CCC(N)[O-]	53.5
CCN(C)C(=O)C[O]	CCN(C)C(=O)C[O-]	54.3
NC=C=CCCC[O]	NC=C=CCCC[O-]	54.4
CSc1ccc([O])cc1	CSc1ccc([O-])cc1	54.6
CC(=O)[CH]CC(N)O	CC(=O)[CH-]CC(N)O	55.9
[CH2]C(=O)CCC(N)O	[CH2-]C(=O)CCC(N)O	57.9
O=C[CH]C(O)CS	O=C[CH-]C(O)CS	58.5
[O]C(CS)CC=O	O=CCC([O-])CS	61.0
O=CCC(O)C[S]	O=CCC(O)C[S-]	62.6
C=CCC(=O)[N]C	C=CCC(=O)[N-]C	63.4
CC(=O)[N]CCF	CC(=O)[N-]CCF	67.2
[C]#CCNCC(C)C	[C-]#CCNCC(C)C	70.0
CP(C)C=CC([NH])=O	CP(C)C=CC([NH-])=O	70.6